Reaction enthalpies from bond strengths (calculated, gas phase, 298.15 K, bond dissociation enthalpies in kcal/mol, ±0.5 kcal/mol)

C=C=CC(C)(C)C + chlorine, ClCl → hydrogen chloride, Cl + C=C=CC(C)(C)CCl: ΔH -28.5 kcal/mol
  broken: H-C in C=C=CC(C)(C)C 102.3, Cl-Cl in chlorine, ClCl 57.8
  formed: H-Cl in hydrogen chloride, Cl 103.0, C-Cl in C=C=CC(C)(C)CCl 85.6